## Isomers of C10H15F3 (calculated, gas phase, 298.15 K, machine-learned potential, ±1 kJ/mol)

isomer,relative enthalpy (kJ/mol)
CC(C)[C@@H]1CCC=C[C@@H]1C(F)(F)F,9.0
CC(C)[C@@H]1CCC=C[C@H]1C(F)(F)F,0.0